# Computed effects of one substituent (isolated molecules, 298.15 K, ±2 kJ/mol)

## Bond dissociation enthalpy

substituent: molecule, product, bond dissociation enthalpy (kJ/mol)
tert-butyl: C#Cc1cccc(C(C)(C)C)c1, C#Cc1[c]c(C(C)(C)C)ccc1 + [H], 471
acetyl: C#Cc1cccc(C(C)=O)c1, C#Cc1[c]c(C(C)=O)ccc1 + [H], 473
cyclopropyl: C#Cc1cccc(C2CC2)c1, C#Cc1[c]c(C2CC2)ccc1 + [H], 474
ethyl: C#Cc1cccc(CC)c1, C#Cc1[c]c(CC)ccc1 + [H], 476
phenyl: C#Cc1cccc(-c2ccccc2)c1, C#Cc1[c]c(-c2ccccc2)ccc1 + [H], 476
benzyl: C#Cc1cccc(Cc2ccccc2)c1, C#Cc1[c]c(Cc2ccccc2)ccc1 + [H], 476
methoxy: C#Cc1cccc(OC)c1, C#Cc1[c]c(OC)ccc1 + [H], 477
hydroxymethyl: C#Cc1cccc(CO)c1, C#Cc1[c]c(CO)ccc1 + [H], 477
formyl: C#Cc1cccc(C=O)c1, C#Cc1[c]c(C=O)ccc1 + [H], 480
ethynyl: C#Cc1cccc(C#C)c1, C#Cc1[c]c(C#C)ccc1 + [H], 482
cyano: C#Cc1cccc(C#N)c1, C#Cc1[c]c(C#N)ccc1 + [H], 485
fluoro: C#Cc1cccc(F)c1, C#Cc1[c]c(F)ccc1 + [H], 488

ethynyl: C#CC(C)CCC, C#C[CH]CCC + [CH3], 329
methylthio: CCCC(C)SC, CCC[CH]SC + [CH3], 343
cyano: CCCC(C)C#N, CCC[CH]C#N + [CH3], 345
carbamoyl: CCCC(C)C(N)=O, CCC[CH]C(N)=O + [CH3], 350
methoxy: CCCC(C)OC, CCC[CH]OC + [CH3], 360
methyl: CCCC(C)C, C[CH]CCC + [CH3], 368
hydroxymethyl: CCCC(C)CO, CCC[CH]CO + [CH3], 371
methylsulfonyl: CCCC(C)S(C)(=O)=O, CCC[CH]S(C)(=O)=O + [CH3], 375
bromo: CCCC(C)Br, CCC[CH]Br + [CH3], 375
trifluoromethyl: CCCC(C)C(F)(F)F, CCC[CH]C(F)(F)F + [CH3], 380
sulfooxy: CCCC(C)OS(=O)(=O)O, CCC[CH]OS(=O)(=O)O + [CH3], 386
fluoro: CCCC(C)F, CCC[CH]F + [CH3], 387

## Proton affinity

substituent: molecule, product, proton affinity (kJ/mol)
fluoro: Oc1cccnc1F, Oc1ccc[nH+]c1F, 877
methylsulfonyl: CS(=O)(=O)c1ncccc1O, CS(=O)(=O)c1[nH+]cccc1O, 894
chloro: Oc1cccnc1Cl, Oc1ccc[nH+]c1Cl, 895
methoxy: COc1ncccc1O, COc1[nH+]cccc1O, 912
hydroxy: Oc1cccnc1O, Oc1ccc[nH+]c1O, 915
H: Oc1cccnc1, Oc1ccc[nH+]c1, 931
methoxycarbonyl: COC(=O)c1ncccc1O, COC(=O)c1[nH+]cccc1O, 932
methylthio: CSc1ncccc1O, CSc1[nH+]cccc1O, 934
methyl: Cc1ncccc1O, Cc1[nH+]cccc1O, 950
hydroxymethyl: OCc1ncccc1O, OCc1[nH+]cccc1O, 954
isopropyl: CC(C)c1ncccc1O, CC(C)c1[nH+]cccc1O, 957
tert-butyl: CC(C)(C)c1ncccc1O, CC(C)(C)c1[nH+]cccc1O, 967